## Geometry and vibrations, calculated (isolated molecules, Å, at the energy minimum)

### C=C(Br)NC(=O)Oc1nnoc1S, C5H4BrN3O3S

Vibrational wavenumbers, cm⁻¹: 20, 44, 64, 91, 114, 139, 210, 221, 245, 272, 328, 379, 387, 423, 488, 524, 536, 624, 656, 687, 696, 714, 769, 797, 806, 877, 946, 993, 999, 1041, 1152, 1198, 1235, 1250, 1354, 1423, 1426, 1551, 1637, 1686, 1814, 2679, 3192, 3298, 3640
Zero-point energy: 261 kJ/mol
Entropy at 298.15 K (vibrations below 60 cm^-1 counted as 60): 482.1 J/(mol K)
Rotational constants (GHz): 1.391, 0.195, 0.182

17
C=C(Br)NC(=O)Oc1nnoc1S C5H4BrN3O3S
C -0.6125 -3.1370 -0.4128
C -0.8603 -2.2434 -1.3644
Br -1.4138 -2.7719 -3.0899
N -0.7638 -0.8495 -1.2822
C -0.2753 -0.1607 -0.2219
O 0.1208 -0.6017 0.8235
O -0.2860 1.1715 -0.5480
C 0.0626 2.0491 0.4283
N -0.7936 3.0453 0.7821
N -0.2445 3.8016 1.6256
O 1.0596 3.2896 1.8973
C 1.2168 2.2067 1.1294
S 2.7287 1.3592 1.1909
H -0.7189 -4.1851 -0.6353
H -0.3054 -2.8172 0.5685
H -1.0567 -0.3098 -2.0783
H 2.1422 0.1534 1.1871

### c1cnc2c(c1)[C@H](OC[C@H]1CCSC1)CCN2, C13H18N2OS

Vibrational wavenumbers, cm⁻¹: 16, 37, 53, 74, 96, 122, 153, 176, 196, 243, 285, 308, 334, 384, 390, 448, 462, 483, 501, 530, 549, 584, 619, 639, 700, 704, 753, 772, 786, 816, 825, 871, 883, 904, 911, 940, 957, 968, 974, 985, 1010, 1019, 1045, 1071, 1076, 1078, 1119, 1126, 1134, 1148, 1153, 1200, 1209, 1221, 1238, 1246, 1268, 1273, 1282, 1300, 1301, 1317, 1331, 1347, 1366, 1369, 1381, 1393, 1399, 1426, 1460, 1477, 1488, 1493, 1498, 1509, 1519, 1523, 1562, 1626, 1653, 2972, 2994, 3021, 3027, 3032, 3047, 3058, 3063, 3071, 3095, 3101, 3117, 3125, 3127, 3166, 3171, 3216, 3638
Zero-point energy: 784 kJ/mol
Entropy at 298.15 K (vibrations below 60 cm^-1 counted as 60): 521.1 J/(mol K)
Rotational constants (GHz): 0.810, 0.222, 0.210

35
c1cnc2c(c1)[C@H](OC[C@H]1CCSC1)CCN2 C13H18N2OS
C 3.6445 -0.7913 -1.3287
C 3.8345 0.4537 -1.9091
N 3.2028 1.5640 -1.5248
C 2.3209 1.4604 -0.5243
C 2.0109 0.2365 0.1081
C 2.7111 -0.8847 -0.2997
C 0.9537 0.1991 1.1784
O -0.3496 -0.0325 0.6465
C -0.5229 -1.3078 0.0648
C -1.9751 -1.4667 -0.3424
C -2.9620 -1.3319 0.8122
C -4.3517 -1.3725 0.1950
S -4.2326 -0.4337 -1.3675
C -2.4099 -0.4382 -1.3836
C 0.8730 1.5433 1.8789
C 0.6593 2.6413 0.8490
N 1.7576 2.6268 -0.0945
H 4.2022 -1.6498 -1.6699
H 4.5381 0.5757 -2.7229
H 2.5244 -1.8338 0.1885
H 1.1884 -0.5997 1.8927
H -0.2506 -2.0862 0.7904
H 0.1268 -1.4222 -0.8090
H -2.0833 -2.4654 -0.7769
H -2.7982 -0.3744 1.3069
H -2.8321 -2.1257 1.5497
H -4.6569 -2.3943 -0.0247
H -5.1052 -0.9100 0.8277
H -2.0389 0.5493 -1.1182
H -2.0620 -0.6947 -2.3821
H 0.0484 1.5333 2.5896
H 1.8032 1.7223 2.4201
H 0.6374 3.6152 1.3353
H -0.3028 2.4848 0.3531
H 1.8965 3.4096 -0.7089

### CS(=O)(=O)c1ccc([N+](=O)[O-])cc1CN, C8H10N2O4S

Vibrational wavenumbers, cm⁻¹: 40, 54, 77, 112, 142, 159, 176, 203, 234, 252, 278, 297, 330, 350, 370, 421, 455, 476, 513, 539, 552, 586, 606, 698, 747, 755, 788, 813, 871, 887, 893, 933, 953, 975, 976, 1003, 1074, 1115, 1124, 1139, 1175, 1193, 1216, 1290, 1331, 1353, 1372, 1377, 1385, 1399, 1435, 1458, 1461, 1497, 1506, 1590, 1627, 1656, 1660, 3061, 3064, 3126, 3166, 3178, 3213, 3216, 3241, 3505, 3596
Zero-point energy: 492 kJ/mol
Entropy at 298.15 K (vibrations below 60 cm^-1 counted as 60): 496.0 J/(mol K)
Rotational constants (GHz): 1.042, 0.333, 0.274

25
CS(=O)(=O)c1ccc([N+](=O)[O-])cc1CN C8H10N2O4S
C -0.3491 2.8905 1.1015
S -0.5996 2.1960 -0.5025
O 0.1413 2.9897 -1.4352
O -2.0071 1.9961 -0.6905
C 0.1971 0.6085 -0.3995
C 1.4471 0.5189 -1.0083
C 2.1555 -0.6739 -0.9809
C 1.5796 -1.7485 -0.3274
N 2.3166 -3.0226 -0.2740
O 1.7866 -3.9567 0.3072
O 3.4105 -3.0610 -0.8148
C 0.3383 -1.6760 0.2812
C -0.3907 -0.4876 0.2530
C -1.7782 -0.4986 0.8665
N -2.8551 -0.7793 -0.0707
H -0.8208 3.8706 1.0736
H 0.7188 2.9849 1.2769
H -0.8203 2.2633 1.8525
H 1.8487 1.3871 -1.5090
H 3.1228 -0.7743 -1.4459
H -0.0585 -2.5515 0.7740
H -2.0025 0.4494 1.3488
H -1.7880 -1.2637 1.6430
H -2.6733 -1.6357 -0.5770
H -2.9194 -0.0256 -0.7426

### CC[C@H]1C[C@@H](Cl)OC1=O, C6H9ClO2

Vibrational wavenumbers, cm⁻¹: 59, 94, 122, 181, 229, 306, 310, 377, 384, 528, 659, 670, 704, 768, 800, 850, 882, 965, 982, 1010, 1078, 1103, 1129, 1131, 1172, 1235, 1253, 1295, 1306, 1343, 1357, 1380, 1390, 1422, 1490, 1502, 1510, 1513, 1867, 3039, 3053, 3072, 3083, 3097, 3117, 3123, 3149, 3161
Zero-point energy: 384 kJ/mol
Entropy at 298.15 K (vibrations below 60 cm^-1 counted as 60): 392.7 J/(mol K)
Rotational constants (GHz): 1.636, 1.232, 0.868

18
CC[C@H]1C[C@@H](Cl)OC1=O C6H9ClO2
C -0.3730 2.0062 -1.0553
C -0.4239 1.2095 0.2393
C -0.6524 -0.2841 -0.0099
C 0.5168 -1.0364 -0.6412
C 1.1926 -1.6974 0.5552
Cl 2.5230 -0.6795 1.2065
O 0.2039 -1.8621 1.5356
C -0.8506 -1.0082 1.3075
O -1.7499 -0.9109 2.0820
H -1.3044 1.9024 -1.6125
H -0.2206 3.0641 -0.8506
H 0.4414 1.6759 -1.6995
H 0.5002 1.3451 0.8029
H -1.2387 1.5702 0.8676
H -1.5687 -0.4046 -0.5871
H 0.1563 -1.8215 -1.3051
H 1.2072 -0.4060 -1.1924
H 1.6408 -2.6628 0.3569

### C#CC(C)(C)CC(=O)O, C7H10O2

Vibrational wavenumbers, cm⁻¹: 38, 104, 122, 182, 218, 251, 264, 312, 341, 367, 416, 513, 552, 560, 640, 646, 653, 657, 762, 874, 916, 938, 965, 1018, 1052, 1147, 1160, 1236, 1262, 1302, 1322, 1400, 1409, 1430, 1457, 1491, 1505, 1514, 1520, 1816, 2166, 3045, 3047, 3055, 3097, 3121, 3123, 3147, 3149, 3463, 3771
Zero-point energy: 410 kJ/mol
Entropy at 298.15 K (vibrations below 60 cm^-1 counted as 60): 406.4 J/(mol K)
Rotational constants (GHz): 2.931, 1.023, 0.910

19
C#CC(C)(C)CC(=O)O C7H10O2
C -0.8009 -2.9665 0.2155
C -0.6402 -1.7761 0.1080
C -0.4378 -0.3251 -0.0236
C -1.2522 0.3862 1.0631
C -0.9082 0.1128 -1.4154
C 1.0682 -0.0806 0.1588
C 1.5286 1.3491 0.0616
O 0.8567 2.3277 -0.1345
O 2.8664 1.4202 0.2307
H -0.9499 -4.0133 0.3084
H -0.9234 0.0763 2.0548
H -1.1396 1.4632 0.9692
H -2.3051 0.1296 0.9607
H -0.7971 1.1884 -1.5262
H -1.9556 -0.1515 -1.5493
H -0.3305 -0.3889 -2.1913
H 1.6311 -0.6502 -0.5827
H 1.3921 -0.4564 1.1310
H 3.0973 2.3550 0.1611

### CO[C@H](Br)CCc1ccc(Cl)cc1, C10H12BrClO

Vibrational wavenumbers, cm⁻¹: 25, 38, 41, 98, 124, 132, 189, 203, 258, 277, 306, 340, 376, 398, 416, 470, 485, 554, 566, 643, 648, 730, 796, 824, 844, 870, 965, 974, 984, 1001, 1035, 1039, 1113, 1118, 1120, 1148, 1182, 1191, 1197, 1228, 1230, 1241, 1302, 1310, 1332, 1353, 1372, 1422, 1440, 1477, 1485, 1497, 1499, 1516, 1532, 1620, 1647, 3026, 3039, 3055, 3070, 3102, 3103, 3110, 3162, 3173, 3183, 3211, 3212
Zero-point energy: 524 kJ/mol
Entropy at 298.15 K (vibrations below 60 cm^-1 counted as 60): 490.5 J/(mol K)
Rotational constants (GHz): 0.953, 0.222, 0.220

25
CO[C@H](Br)CCc1ccc(Cl)cc1 C10H12BrClO
C -0.2094 3.5384 -1.1389
O -1.1021 2.7247 -0.3929
C -0.9700 1.3855 -0.6267
Br -1.6250 0.9172 -2.4690
C -1.7734 0.6211 0.3954
C -1.6252 -0.8979 0.3087
C -0.1940 -1.3478 0.4365
C 0.5330 -1.7604 -0.6791
C 1.8665 -2.1413 -0.5685
C 2.4778 -2.1075 0.6761
Cl 4.1370 -2.5810 0.8268
C 1.7783 -1.7022 1.8056
C 0.4480 -1.3248 1.6755
H -0.3262 4.5490 -0.7628
H 0.8212 3.2069 -0.9963
H -0.4590 3.5034 -2.1990
H 0.0740 1.0733 -0.6765
H -2.8194 0.9113 0.2998
H -1.4218 0.9691 1.3702
H -2.0393 -1.2524 -0.6343
H -2.2193 -1.3400 1.1096
H 0.0526 -1.7799 -1.6485
H 2.4257 -2.4631 -1.4345
H 2.2700 -1.6877 2.7669
H -0.1001 -1.0137 2.5560